# Reaction thermochemistry, calculated (isolated molecules, 298.15 K, ±0.02 to 0.05 eV)

reaction: type | reaction enthalpy (eV) | Gibbs energy of reaction (eV)
OB(OCCCc1ccc2c(c1)CCC2)c1nn[nH]n1 + methane (C) ⇌ CCCOB(O)c1nn[nH]n1 + Cc1ccc2c(c1)CCC2: exchange of groups with methane | 0.263 | 0.085
OB(OCCCc1ccc2c(c1)CCC2)c1nn[nH]n1 + nitric acid (O[N+](=O)[O-]) ⇌ O=[N+]([O-])c1c(CCCOB(O)c2nn[nH]n2)ccc2c1CCC2 + water (O): nitration of the aromatic ring with nitric acid | -1.255 | -1.169
OB(OCCCc1ccc2c(c1)CCC2)c1nn[nH]n1 + nitric acid (O[N+](=O)[O-]) ⇌ O=[N+]([O-])c1cc2c(cc1CCCOB(O)c1nn[nH]n1)CCC2 + water (O): nitration of the aromatic ring with nitric acid | -1.235 | -1.125
OB(OCCCc1ccc2c(c1)CCC2)c1nn[nH]n1 + chlorine (ClCl) ⇌ OB(OCCCc1ccc2c(c1)CCC2Cl)c1nn[nH]n1 + hydrogen chloride (Cl): chlorination of a saturated carbon | -1.309 | -1.282
OB(OCCCc1ccc2c(c1)CCC2)c1nn[nH]n1 + chlorine (ClCl) ⇌ OB(OCCCc1ccc2c(c1)C(Cl)CC2)c1nn[nH]n1 + hydrogen chloride (Cl): chlorination of a saturated carbon | -1.329 | -1.269
OB(OCCCc1ccc2c(c1)CCC2)c1nn[nH]n1 + chlorine (ClCl) ⇌ OB(OCCCc1ccc2c(c1Cl)CCC2)c1nn[nH]n1 + hydrogen chloride (Cl): chlorination of the aromatic ring | -1.201 | -1.172
OB(OCCCc1ccc2c(c1)CCC2)c1nn[nH]n1 + chlorine (ClCl) ⇌ OB(OCCCc1cc(Cl)c2c(c1)CCC2)c1nn[nH]n1 + hydrogen chloride (Cl): chlorination of the aromatic ring | -1.170 | -1.144
OB(OCCCc1ccc2c(c1)CCC2)c1nn[nH]n1 + methane (C) ⇌ CCCc1ccc2c(c1)CCC2 + COB(O)c1nn[nH]n1: exchange of groups with methane | 0.308 | 0.105
C[Si](C)(C)CN=C=S + chlorine (ClCl) ⇌ C[Si](C)(C)C(Cl)N=C=S + hydrogen chloride (Cl): chlorination of a saturated carbon | -1.199 | -1.160
C[Si](C)(C)CN=C=S + chlorine (ClCl) ⇌ C[Si](C)(CCl)CN=C=S + hydrogen chloride (Cl): chlorination of a saturated carbon | -1.096 | -1.066
CSCOC(=O)C(N)CN + chlorine (ClCl) ⇌ NCC(N)C(=O)OCSCCl + hydrogen chloride (Cl): chlorination of a saturated carbon | -1.182 | -1.114
CSCOC(=O)C(N)CN + methane (C) ⇌ CSCOC(C)=O + NCCN: exchange of groups with methane | 0.223 | 0.103
CSCOC(=O)C(N)CN + hydrogen peroxide (OO) ⇌ CS(=O)COC(=O)C(N)CN + water (O): oxidation of the sulfur atom with hydrogen peroxide | -2.130 | -2.045
CSCOC(=O)C(N)CN + water (O) ⇌ CSCO + NCC(N)C(=O)O: hydrolysis of the C(=O)-O bond | 0.006 | -0.033
CSCOC(=O)C(N)CN + chlorine (ClCl) ⇌ CSCOC(=O)C(N)(Cl)CN + hydrogen chloride (Cl): chlorination of a saturated carbon | -1.407 | -1.357
CSCOC(=O)C(N)CN + methane (C) ⇌ ethylamine (CCN) + CSCOC(=O)CN: exchange of groups with methane | 0.270 | 0.150
O=C(O)CCC(=O)F + methane (C) ⇌ CCCC(=O)O + O=CF: exchange of groups with methane | 0.469 | 0.384
O=C(O)CCC(=O)F + methylamine (CN) ⇌ CNC(=O)CCC(=O)F + water (O): condensation of the acid with methylamine | -0.309 | -0.283
O=C(O)CCC(=O)F + chlorine (ClCl) ⇌ O=C(F)CC(Cl)C(=O)O + hydrogen chloride (Cl): chlorination of a saturated carbon | -1.044 | -1.018
O=C(O)CCC(=O)F + chlorine (ClCl) ⇌ O=C(O)CC(Cl)C(=O)F + hydrogen chloride (Cl): chlorination of a saturated carbon | -1.018 | -0.990
O=C(O)CCC(=O)F ⇌ CCC(=O)F + carbon dioxide (O=C=O): loss of carbon dioxide | -0.304 | -0.770
O=C(O)CCC(=O)F + methane (C) ⇌ acetic acid (CC(=O)O) + CCC(=O)F: exchange of groups with methane | 0.090 | -0.029
O=C(O)CCC(=O)F + methanol (CO) ⇌ COC(=O)CCC(=O)F + water (O): esterification with methanol | -0.224 | -0.168
CC(=O)c1cccc(NCCc2ccccc2)c1 + methanol (CO) ⇌ COC(C)(O)c1cccc(NCCc2ccccc2)c1: addition of methanol to the carbonyl group | -0.254 | 0.322
CC(=O)c1cccc(NCCc2ccccc2)c1 + chlorine (ClCl) ⇌ CC(=O)c1cccc(NC(Cl)Cc2ccccc2)c1 + hydrogen chloride (Cl): chlorination of a saturated carbon | -1.456 | -1.429
CC(=O)c1cccc(NCCc2ccccc2)c1 + chlorine (ClCl) ⇌ CC(=O)c1cccc(NCCc2ccccc2)c1Cl + hydrogen chloride (Cl): chlorination of the aromatic ring | -1.113 | -1.076
CC(=O)c1cccc(NCCc2ccccc2)c1 + methane (C) ⇌ ethane (CC) + O=Cc1cccc(NCCc2ccccc2)c1: exchange of groups with methane | 0.369 | 0.332
CC(=O)c1cccc(NCCc2ccccc2)c1 + methylamine (CN) ⇌ CN=C(C)c1cccc(NCCc2ccccc2)c1 + water (O): imine formation with methylamine | 0.026 | 0.071
CC(=O)c1cccc(NCCc2ccccc2)c1 + hydrogen cyanide (C#N) ⇌ CC(O)(C#N)c1cccc(NCCc2ccccc2)c1: addition of hydrogen cyanide to the carbonyl group | -0.305 | 0.207
CC(=O)c1cccc(NCCc2ccccc2)c1 + hydroxylamine (NO) ⇌ CC(=NO)c1cccc(NCCc2ccccc2)c1 + water (O): oxime formation | -0.419 | -0.364
CC(=O)c1cccc(NCCc2ccccc2)c1 + nitric acid (O[N+](=O)[O-]) ⇌ CC(=O)c1ccc([N+](=O)[O-])c(NCCc2ccccc2)c1 + water (O): nitration of the aromatic ring with nitric acid | -1.341 | -1.259
CCc1cccc(C(=O)OCC2CC2)c1 + methane (C) ⇌ methylcyclopropane (CC1CC1) + CCc1cccc(C(=O)OC)c1: exchange of groups with methane | 0.243 | 0.126
CCc1cccc(C(=O)OCC2CC2)c1 + hydrogen ([H][H]) ⇌ CCCCOC(=O)c1cccc(CC)c1: opening of the three-membered ring with hydrogen | -1.573 | -1.252
CCc1cccc(C(=O)OCC2CC2)c1 + chlorine (ClCl) ⇌ CCc1cccc(C(=O)OCC2CC2Cl)c1 + hydrogen chloride (Cl): chlorination of a saturated carbon | -1.222 | -1.185
CCc1cccc(C(=O)OCC2CC2)c1 + chlorine (ClCl) ⇌ CCc1cc(C(=O)OCC2CC2)ccc1Cl + hydrogen chloride (Cl): chlorination of the aromatic ring | -1.300 | -1.263
CCc1cccc(C(=O)OCC2CC2)c1 + chlorine (ClCl) ⇌ CC(Cl)c1cccc(C(=O)OCC2CC2)c1 + hydrogen chloride (Cl): chlorination of a saturated carbon | -1.297 | -1.267
CCc1cccc(C(=O)OCC2CC2)c1 + nitric acid (O[N+](=O)[O-]) ⇌ CCc1cc(C(=O)OCC2CC2)ccc1[N+](=O)[O-] + water (O): nitration of the aromatic ring with nitric acid | -1.198 | -1.119
CCc1cccc(C(=O)OCC2CC2)c1 + hydrogen ([H][H]) ⇌ CCc1cccc(C(=O)OCC(C)C)c1: opening of the three-membered ring with hydrogen | -1.651 | -1.310
CCc1cccc(C(=O)OCC2CC2)c1 + water (O) ⇌ CCc1cccc(C(=O)O)c1 + hydroxymethylcyclopropane (OCC1CC1): hydrolysis of the C(=O)-O bond | 0.183 | 0.094
CC(=O)C(N)C(=O)OCCc1ccccc1 + chlorine (ClCl) ⇌ NC(C(=O)CCl)C(=O)OCCc1ccccc1 + hydrogen chloride (Cl): chlorination of a saturated carbon | -1.050 | -1.004
CC(=O)C(N)C(=O)OCCc1ccccc1 + chlorine (ClCl) ⇌ CC(=O)C(N)C(=O)OCCc1ccccc1Cl + hydrogen chloride (Cl): chlorination of the aromatic ring | -1.226 | -1.209
CC(=O)C(N)C(=O)OCCc1ccccc1 + hydrogen ([H][H]) ⇌ CC(O)C(N)C(=O)OCCc1ccccc1: hydrogenation of the C=O bond | -0.720 | -0.326
CC(=O)C(N)C(=O)OCCc1ccccc1 + methane (C) ⇌ CC(=O)C(C)N + O=COCCc1ccccc1: exchange of groups with methane | 0.376 | 0.209
CC(=O)C(N)C(=O)OCCc1ccccc1 + water (O) ⇌ CC(=O)C(N)C(=O)O + (2-hydroxyethyl)benzene (OCCc1ccccc1): hydrolysis of the C(=O)-O bond | 0.099 | -0.003
CC(=O)C(N)C(=O)OCCc1ccccc1 + hydroxylamine (NO) ⇌ CC(=NO)C(N)C(=O)OCCc1ccccc1 + water (O): oxime formation | -0.450 | -0.390
CC(=O)C(N)C(=O)OCCc1ccccc1 + chlorine (ClCl) ⇌ CC(=O)C(N)C(=O)OCCc1ccc(Cl)cc1 + hydrogen chloride (Cl): chlorination of the aromatic ring | -1.323 | -1.284
CC(=O)C(N)C(=O)OCCc1ccccc1 + methane (C) ⇌ CCOC(=O)C(N)C(C)=O + toluene (Cc1ccccc1): exchange of groups with methane | 0.163 | -0.016
CCC1C(=O)OCC1F + chlorine (ClCl) ⇌ CCC1C(=O)OCC1(F)Cl + hydrogen chloride (Cl): chlorination of a saturated carbon | -1.281 | -1.247
CCC1C(=O)OCC1F + methane (C) ⇌ ethane (CC) + CC1C(=O)OCC1F: exchange of groups with methane | 0.124 | 0.084
CCC1C(=O)OCC1F + chlorine (ClCl) ⇌ CCC1(Cl)C(=O)OCC1F + hydrogen chloride (Cl): chlorination of a saturated carbon | -1.204 | -1.162
CCOc1cc(Cc2cccs2)cnc1Br + chlorine (ClCl) ⇌ CCOc1cc(C(Cl)c2cccs2)cnc1Br + hydrogen chloride (Cl): chlorination of a saturated carbon | -1.177 | -1.143
CCOc1cc(Cc2cccs2)cnc1Br + chlorine (ClCl) ⇌ CCOc1cc(Cc2sccc2Cl)cnc1Br + hydrogen chloride (Cl): chlorination of the aromatic ring | -1.255 | -1.217
CCOc1cc(Cc2cccs2)cnc1Br + methane (C) ⇌ ethane (CC) + COc1cc(Cc2cccs2)cnc1Br: exchange of groups with methane | 0.289 | 0.252
CCOc1cc(Cc2cccs2)cnc1Br + chlorine (ClCl) ⇌ CCOc1cc(Cc2ccc(Cl)s2)cnc1Br + hydrogen chloride (Cl): chlorination of the aromatic ring | -1.076 | -1.048
CCOc1cc(Cc2cccs2)cnc1Br + chlorine (ClCl) ⇌ ClCCOc1cc(Cc2cccs2)cnc1Br + hydrogen chloride (Cl): chlorination of a saturated carbon | -1.105 | -1.068
CCOc1cc(Cc2cccs2)cnc1Br + nitric acid (O[N+](=O)[O-]) ⇌ CCOc1cc(Cc2ccc([N+](=O)[O-])s2)cnc1Br + water (O): nitration of the aromatic ring with nitric acid | -1.130 | -1.054
CCOc1cc(Cc2cccs2)cnc1Br + hydrogen chloride (Cl) ⇌ CCOc1cc(Cc2cccs2)cnc1Cl + hydrogen bromide (Br): exchange of bromine for chlorine | 0.038 | 0.034
CCOc1cc(Cc2cccs2)cnc1Br + nitric acid (O[N+](=O)[O-]) ⇌ CCOc1c(Br)ncc(Cc2cccs2)c1[N+](=O)[O-] + water (O): nitration of the aromatic ring with nitric acid | -0.985 | -0.905
CCCCCC#N + water (O) ⇌ CCCCCC(N)=O: addition of water to the C≡N bond | -0.719 | -0.247
CCCCCC#N + chlorine (ClCl) ⇌ CCCCC(Cl)C#N + hydrogen chloride (Cl): chlorination of a saturated carbon | -1.050 | -1.030
CCCCCC#N + methane (C) ⇌ hydrogen cyanide (C#N) + hexane (CCCCCC): exchange of groups with methane | 0.459 | 0.459
CCCCCC#N + chlorine (ClCl) ⇌ CC(Cl)CCCC#N + hydrogen chloride (Cl): chlorination of a saturated carbon | -1.392 | -1.347
NC(=O)C1(Br)CCC1Cl + hydrogen ([H][H]) ⇌ CCC(Cl)C(Br)C(N)=O: opening of the four-membered ring with hydrogen | -1.373 | -1.056
NC(=O)C1(Br)CCC1Cl + hydrogen ([H][H]) ⇌ NC(=O)C(Br)CCCCl: opening of the four-membered ring with hydrogen | -1.363 | -1.034
NC(=O)C1(Br)CCC1Cl + water (O) ⇌ ammonia (N) + O=C(O)C1(Br)CCC1Cl: hydrolysis of the C(=O)-N bond | 0.206 | 0.216
NC(=O)C1(Br)CCC1Cl + water (O) ⇌ NC(=O)C1(Br)CCC1O + hydrogen chloride (Cl): exchange of chlorine for hydroxyl | 0.033 | 0.085
NC(=O)C1(Br)CCC1Cl ⇌ NC(=O)C1=C(Cl)CC1 + hydrogen bromide (Br): loss of hydrogen bromide | 0.723 | 0.215
NC(=O)C1(Br)CCC1Cl + methane (C) ⇌ CC1(Br)CCC1Cl + formamide (NC=O): exchange of groups with methane | 0.231 | 0.135
NC(=O)C1(Br)CCC1Cl + hydrogen chloride (Cl) ⇌ NC(=O)C1(Cl)CCC1Cl + hydrogen bromide (Br): exchange of bromine for chlorine | 0.056 | 0.057
NC(=O)C1(Br)CCC1Cl + chlorine (ClCl) ⇌ NC(=O)C1(Br)C(Cl)CC1Cl + hydrogen chloride (Cl): chlorination of a saturated carbon | -1.202 | -1.166
CSN1CCOC(Br)C1 + chlorine (ClCl) ⇌ CSN1CC(Br)OCC1Cl + hydrogen chloride (Cl): chlorination of a saturated carbon | -1.574 | -1.530
CSN1CCOC(Br)C1 ⇌ CSN1C=COCC1 + hydrogen bromide (Br): loss of hydrogen bromide | 0.466 | -0.006
CSN1CCOC(Br)C1 + chlorine (ClCl) ⇌ ClCSN1CCOC(Br)C1 + hydrogen chloride (Cl): chlorination of a saturated carbon | -1.212 | -1.166
CSN1CCOC(Br)C1 + ammonia (N) ⇌ CSN1CCOC(N)C1 + hydrogen bromide (Br): exchange of bromine for amino | -0.177 | -0.134
CSN1CCOC(Br)C1 + hydrogen chloride (Cl) ⇌ CSN1CCOC(Cl)C1 + hydrogen bromide (Br): exchange of bromine for chlorine | -0.033 | -0.032